## Computed reaction enthalpies from bond strengths (isolated molecules, 298.15 K, bond dissociation enthalpies in kcal/mol, ±0.6 kcal/mol)

CC(=O)COc1cccc([N+](=O)[O-])c1 + ClCl (chlorine) -> Cl (hydrogen chloride) + O=C(CCl)COc1cccc([N+](=O)[O-])c1: ΔH -23.8 kcal/mol
  broken: H-C in CC(=O)COc1cccc([N+](=O)[O-])c1 95.8, Cl-Cl in ClCl (chlorine) 57.8
  formed: H-Cl in Cl (hydrogen chloride) 103.0, C-Cl in O=C(CCl)COc1cccc([N+](=O)[O-])c1 74.4

CC(=O)NCOc1cccc(C(C)=O)c1 + ClCl (chlorine) -> CC(=O)Cl (acetyl chloride) + CC(=O)NCOc1cccc(Cl)c1: ΔH -24.4 kcal/mol
  broken: C-C in CC(=O)NCOc1cccc(C(C)=O)c1 98.8, Cl-Cl in ClCl (chlorine) 57.8
  formed: C-Cl in CC(=O)Cl (acetyl chloride) 84.2, C-Cl in CC(=O)NCOc1cccc(Cl)c1 96.8

CC(=O)NCOc1cccc(C2CC2)c1 + [H][H] (hydrogen) -> CC(=O)NCOc1ccccc1 + C1CC1 (cyclopropane): ΔH -3.4 kcal/mol
  broken: C-C in CC(=O)NCOc1cccc(C2CC2)c1 113.6, H-H in [H][H] (hydrogen) 104.1
  formed: C-H in CC(=O)NCOc1ccccc1 112.4, C-H in C1CC1 (cyclopropane) 108.7